Computed conformers (isolated molecules, atoms numbered as in the SMILES, hydrogens last, machine-learned potential, ±0.1 kcal/mol):

**CC[C@@]1(CN)[C@@H](Br)S[C@H]2[C@H](N(C)CCO)OCO[C@@H]21**

conformer: shape | energy above the lowest (kcal/mol)
1: C1-C2-C3-C4 50°; C2-C3-C4-N5 56°; C3-C4-N5-H27 165°; C9-C10-N11-C12 165°; C10-N11-C13-C14 148°; S8 on C9 equatorial; N11 on C10 equatorial; C3 on C19 equatorial | 0.00
2: C1-C2-C3-C4 151°; C2-C3-C4-N5 57°; C3-C4-N5-H27 167°; C9-C10-N11-C12 176°; C10-N11-C13-C14 -73°; S8 on C9 equatorial; N11 on C10 equatorial; C3 on C19 equatorial; hydrogen bond O15-H···O16 1.89 Å | 0.44
3: C1-C2-C3-C4 179°; C2-C3-C4-N5 -176°; C3-C4-N5-H27 -160°; C9-C10-N11-C12 -55°; C10-N11-C13-C14 82°; S8 on C9 equatorial; N11 on C10 equatorial; C3 on C19 equatorial; hydrogen bond O15-H···O16 1.87 Å | 1.53
4: C1-C2-C3-C4 152°; C2-C3-C4-N5 172°; C3-C4-N5-H27 -69°; C9-C10-N11-C12 -57°; C10-N11-C13-C14 52°; S8 on C9 equatorial; N11 on C10 equatorial; C3 on C19 equatorial; hydrogen bond O15-H···O16 2.04 Å | 5.14

**CC[C@@]1(CN)[C@@H](C#N)C[C@@]1(F)C(F)F**

1: C1-C2-C3-C4 -58°; C2-C3-C4-N5 176°; C3-C4-N5-H22 83°; C9-C10-C12-F13 47° | 0.00
2: C1-C2-C3-C4 -50°; C2-C3-C4-N5 -60°; C3-C4-N5-H22 81°; C9-C10-C12-F13 51° | 0.75
3: C1-C2-C3-C4 -52°; C2-C3-C4-N5 168°; C3-C4-N5-H22 79°; C9-C10-C12-F13 -66° | 1.59
4: C1-C2-C3-C4 50°; C2-C3-C4-N5 63°; C3-C4-N5-H22 168°; C9-C10-C12-F13 52° | 1.68
5: C1-C2-C3-C4 51°; C2-C3-C4-N5 -82°; C3-C4-N5-H22 -65°; C9-C10-C12-F13 172° | 3.20

**CC[C@@]1(CN)[C@H](C#N)C[C@]1(F)C(F)F**

1: C1-C2-C3-C4 -66°; C2-C3-C4-N5 -180°; C3-C4-N5-H22 158°; C9-C10-C12-F13 -171° | 0.00
2: C1-C2-C3-C4 53°; C2-C3-C4-N5 58°; C3-C4-N5-H22 -162°; C9-C10-C12-F13 -174° | 1.15
3: C1-C2-C3-C4 57°; C2-C3-C4-N5 51°; C3-C4-N5-H22 64°; C9-C10-C12-F13 -45° | 1.48
4: C1-C2-C3-C4 55°; C2-C3-C4-N5 59°; C3-C4-N5-H22 -90°; C9-C10-C12-F13 -48° | 1.79
5: C1-C2-C3-C4 -155°; C2-C3-C4-N5 -59°; C3-C4-N5-H22 82°; C9-C10-C12-F13 69° | 2.34

**CC[C@@]1(CN)C[C@]2(F)[C@@H](Cl)C[C@@]12C(C)(C)C**

1: C1-C2-C3-C4 -67°; C2-C3-C4-N5 -43°; C3-C4-N5-H24 -170°; C11-C12-C13-C14 -138° | 0.00
2: C1-C2-C3-C4 82°; C2-C3-C4-N5 77°; C3-C4-N5-H24 75°; C11-C12-C13-C14 -141° | 0.05
3: C1-C2-C3-C4 -64°; C2-C3-C4-N5 97°; C3-C4-N5-H24 -47°; C11-C12-C13-C14 90° | 1.04
4: C1-C2-C3-C4 -82°; C2-C3-C4-N5 -72°; C3-C4-N5-H24 180°; C11-C12-C13-C14 -166° | 1.67